Computed positions (Å) and forces (kJ/mol/Å, ±0.9), one bond to hydrogen stretched or pressed. Atoms in the order of the SMILES, hydrogens last

molecule,bond,relaxed length (Å),length (Å),"force on H, away from its neighbour (kJ/mol/Å)",energy above the relaxed shape (kJ/mol)
C#CC/C=C/C=C\c1ccncc1,C7–H20,1.085,1.301,-395.0,52.4
CC(=O)C=C=CCC(C)(C)C,C9–H21,1.091,1.418,-428.9,95.3
S/N=C\C=C/C1CCC1,S1–H10,1.334,1.176,634.1,43.7
C=CO[C@@H](/C=C/N(C)C)Oc1ccccc1,C14–H31,1.080,1.404,-461.5,100.8
N=C(COc1ccccc1)C(F)(F)F,C3–H17,1.092,1.311,-371.2,49.7
CCNC(=O)C[SiH3],C2–H12,1.089,1.197,-252.5,15.2

C#CC/C=C/C=C\c1ccncc1

24
positions, forces
C 1.230 -0.892 3.296 0.7 -0.3 -0.6
C 2.141 -0.798 2.512 -3.0 -0.1 2.7
C 3.225 -0.684 1.542 2.6 -0.2 -2.9
C 2.778 -0.291 0.161 2.3 -0.3 -2.5
C 1.518 -0.004 -0.187 -7.3 0.2 4.9
C 1.151 0.387 -1.535 0.9 10.8 -29.3
C -0.093 0.613 -1.997 -30.5 117.4 -325.1
C -1.355 0.443 -1.265 -3.3 7.5 -19.4
C -1.596 -0.607 -0.377 2.5 -1.2 -1.7
C -2.828 -0.690 0.258 0.2 1.5 -1.1
N -3.826 0.178 0.075 -0.8 -0.5 0.9
C -3.597 1.172 -0.788 0.9 2.3 -0.6
C -2.404 1.339 -1.477 -4.6 2.6 1.8
H 0.436 -0.977 3.995 0.1 0.6 0.1
H 3.756 -1.638 1.489 -0.2 0.2 0.1
H 3.956 0.043 1.905 -0.1 0.1 0.3
H 3.562 -0.251 -0.588 -0.9 0.0 1.3
H 0.746 -0.040 0.571 1.0 -0.3 -0.2
H 1.974 0.549 -2.223 -0.6 -1.2 2.9
H -0.214 1.061 -3.212 36.6 -135.6 369.2
H -0.850 -1.368 -0.201 0.7 -0.8 -0.4
H -3.029 -1.503 0.945 1.1 0.0 -0.1
H -4.412 1.869 -0.938 1.0 -1.4 0.3
H -2.288 2.164 -2.166 0.7 -1.2 -0.6

CC(=O)C=C=CCC(C)(C)C

27
positions, forces
C -0.190 2.462 2.187 -0.3 1.2 -0.6
C 1.222 2.925 1.939 -1.6 -1.0 1.0
O 1.786 3.698 2.686 0.7 0.5 0.4
C 1.933 2.402 0.746 -1.2 -2.3 -2.8
C 1.381 1.588 -0.127 1.3 0.9 1.2
C 0.837 0.776 -0.993 0.0 4.9 0.1
C 0.898 -0.724 -0.896 0.1 4.2 -9.5
C -0.469 -1.418 -0.760 -36.2 -22.2 8.8
C -1.361 -1.090 -1.954 -287.3 -176.1 29.7
C -1.155 -0.980 0.531 -0.7 -0.4 0.2
C -0.222 -2.924 -0.718 3.8 -4.5 1.4
H -0.598 3.005 3.032 -0.1 0.4 0.6
H -0.807 2.618 1.303 0.6 0.2 0.4
H -0.194 1.393 2.398 0.1 -0.9 -0.4
H 2.955 2.741 0.626 0.1 0.0 -0.4
H 0.325 1.214 -1.844 0.7 -0.5 0.8
H 1.523 -1.000 -0.045 -2.8 -1.8 -0.4
H 1.389 -1.107 -1.795 1.4 -0.3 -0.7
H -0.875 -1.358 -2.893 -22.3 -17.2 -1.9
H -1.613 -0.030 -1.988 -26.5 -13.2 2.5
H -2.577 -1.815 -1.870 366.4 221.2 -28.3
H -1.360 0.090 0.524 0.0 0.7 0.1
H -0.529 -1.201 1.397 1.7 0.3 0.6
H -2.102 -1.506 0.655 1.8 0.2 -1.8
H 0.264 -3.265 -1.634 -1.4 0.1 1.4
H -1.162 -3.466 -0.611 1.3 3.7 -1.1
H 0.419 -3.192 0.125 0.6 1.6 -1.1

S/N=C\C=C/C1CCC1

20
positions, forces
S -4.080 -0.812 2.116 599.6 133.1 158.8
N -3.554 -0.736 0.501 3.2 0.5 -0.9
C -2.317 -0.465 0.274 -4.3 -1.1 -2.1
C -1.274 -0.202 1.251 2.3 0.6 1.9
C 0.012 0.056 0.952 -1.5 0.0 2.4
C 0.644 0.120 -0.387 3.8 0.2 -1.6
C 1.934 -0.713 -0.619 -1.9 -2.4 -0.6
C 2.491 0.457 -1.456 -2.3 1.0 2.1
C 1.483 1.379 -0.737 -0.3 -0.8 -2.9
H -5.193 -1.058 1.828 -599.7 -132.8 -157.4
H -2.057 -0.436 -0.778 0.2 -0.1 0.3
H -1.565 -0.214 2.294 -0.4 0.0 -0.6
H 0.688 0.241 1.782 -0.6 -0.2 -0.8
H -0.065 -0.078 -1.189 -0.4 -0.2 -0.3
H 2.484 -0.826 0.316 0.0 0.2 -0.3
H 1.823 -1.688 -1.089 0.5 1.4 0.9
H 2.240 0.344 -2.509 -0.1 -0.1 -0.7
H 3.548 0.689 -1.365 1.4 0.4 0.0
H 1.916 1.810 0.165 0.3 0.0 0.6
H 0.994 2.163 -1.310 0.1 0.5 1.1

C=CO[C@@H](/C=C/N(C)C)Oc1ccccc1

33
positions, forces
C 3.763 0.095 -0.938 5.0 -1.0 -2.0
C 2.518 0.004 -0.485 -4.5 0.5 2.0
O 1.584 -0.755 -1.131 -3.1 -0.2 0.1
C 0.289 -0.761 -0.538 3.0 -1.7 0.9
C 0.322 -1.298 0.856 -1.0 0.5 -1.1
C -0.205 -0.649 1.907 0.1 -1.5 2.0
N -0.126 -1.028 3.228 2.2 0.3 -1.6
C 0.435 -2.327 3.513 0.0 -2.5 1.0
C -1.239 -0.646 4.072 -0.8 -0.4 3.4
O -0.279 0.521 -0.522 -0.5 0.2 0.6
C -0.743 1.033 -1.707 2.1 -1.1 1.1
C -0.394 0.542 -2.962 -7.3 9.2 6.2
C -0.933 1.148 -4.096 -7.9 5.9 -36.9
C -1.796 2.229 -3.990 -147.9 168.6 -323.2
C -2.125 2.717 -2.727 -19.9 24.2 -22.3
C -1.602 2.123 -1.589 6.1 -8.8 -7.3
H 4.079 -0.430 -1.827 -0.7 0.8 0.9
H 4.474 0.705 -0.406 0.0 0.6 -0.2
H 2.172 0.521 0.400 0.4 -0.2 -0.9
H -0.284 -1.406 -1.206 0.6 0.4 0.2
H 0.826 -2.247 0.960 0.6 0.1 -0.2
H -0.722 0.287 1.745 -0.8 1.4 -0.3
H 0.509 -2.451 4.592 0.1 0.1 -1.3
H -0.175 -3.143 3.105 0.1 1.1 0.1
H 1.435 -2.399 3.088 -0.2 0.2 0.1
H -1.540 0.372 3.835 -0.3 1.2 -0.6
H -0.933 -0.681 5.116 -0.5 0.2 -1.6
H -2.107 -1.303 3.943 -0.2 -0.7 -0.7
H 0.307 -0.271 -3.061 0.6 -0.7 -1.9
H -0.661 0.768 -5.071 0.5 0.0 3.3
H -2.326 2.829 -5.143 174.0 -197.3 379.2
H -2.795 3.559 -2.629 1.9 -2.1 1.1
H -1.851 2.483 -0.601 -1.6 2.3 -0.2

N=C(COc1ccccc1)C(F)(F)F

22
positions, forces
N 1.846 1.601 0.552 2.0 -2.3 -7.1
C 0.655 1.988 0.703 -20.6 -10.5 10.5
C -0.507 1.735 -0.236 -248.4 -107.5 146.2
O -0.167 0.830 -1.253 -19.4 11.2 26.9
C -0.203 -0.511 -0.951 3.2 -3.4 0.3
C -0.416 -1.023 0.324 1.4 -0.1 1.1
C -0.429 -2.406 0.504 -0.2 0.6 0.1
C -0.229 -3.265 -0.564 0.4 -2.5 -2.3
C -0.010 -2.736 -1.835 -0.5 -1.7 2.4
C 0.003 -1.366 -2.032 -0.5 1.0 -2.1
C 0.301 2.782 1.944 -7.5 2.3 2.7
F 1.350 3.160 2.645 0.0 -0.8 -1.1
F -0.397 3.877 1.606 1.7 -0.2 -0.3
F -0.493 2.045 2.739 4.3 1.1 0.9
H 1.920 1.062 -0.314 1.1 0.4 3.4
H -0.766 2.670 -0.732 -15.5 -6.5 7.5
H -1.559 1.336 0.436 297.0 118.3 -188.8
H -0.556 -0.378 1.178 1.2 -0.8 -0.1
H -0.592 -2.801 1.497 0.1 -0.3 0.0
H -0.239 -4.334 -0.412 -0.1 1.0 -0.3
H 0.146 -3.396 -2.677 0.3 0.3 -0.4
H 0.164 -0.937 -3.010 0.1 0.1 0.4

CCNC(=O)C[SiH3]

18
positions, forces
C 2.233 -1.134 0.481 7.1 7.7 5.9
C 1.449 -0.327 1.503 138.6 130.0 117.0
N 0.457 0.536 0.888 9.4 3.7 4.7
C -0.750 0.050 0.503 -3.8 1.8 -0.6
O -1.090 -1.101 0.728 0.7 -3.0 1.3
C -1.643 1.007 -0.245 0.2 0.9 -0.3
Si -1.907 0.400 -2.007 0.3 -0.1 1.3
H 2.788 -0.478 -0.190 -0.6 -0.4 -0.6
H 1.552 -1.742 -0.112 -2.3 0.2 1.9
H 2.943 -1.794 0.978 -1.0 0.8 0.0
H 0.918 -0.995 2.177 5.3 5.5 5.8
H 2.179 0.361 2.157 -155.2 -145.5 -136.1
H 0.711 1.468 0.619 0.3 -1.1 0.3
H -1.249 2.024 -0.255 -0.3 -0.7 0.7
H -2.612 1.021 0.255 1.2 0.1 -0.4
H -2.649 1.430 -2.760 -0.2 0.6 -0.5
H -0.594 0.193 -2.649 0.4 0.1 -0.1
H -2.668 -0.858 -2.014 -0.3 -0.7 -0.3